Computed positions (bohr), a relaxed molecule. Atoms in no particular order

| atom | x (bohr) | y (bohr) | z (bohr) |
| --- | --- | --- | --- |
| H1 | 3.634 | 4.481 | 2.000 |
| S2 | -0.707 | 4.050 | 3.288 |
| C3 | -3.633 | -1.463 | 1.922 |
| H4 | 0.581 | -5.093 | -4.938 |
| H5 | 3.176 | 1.667 | 3.769 |
| C6 | 1.366 | -1.896 | -2.626 |
| C7 | -1.167 | 2.329 | 0.383 |
| O8 | -0.985 | -1.744 | -1.668 |
| H9 | 3.263 | -3.288 | -5.873 |
| H10 | 0.338 | 2.850 | -0.920 |
| H11 | 0.423 | -1.083 | 1.896 |
| H12 | -3.934 | -0.543 | 3.738 |
| C13 | -1.203 | -0.522 | 0.768 |
| H14 | -5.221 | -1.030 | 0.686 |
| O15 | 3.217 | -1.086 | -1.572 |
| C16 | 2.661 | 3.650 | 3.607 |
| H17 | -3.560 | -3.497 | 2.213 |
| H18 | -2.965 | 2.950 | -0.410 |
| C19 | 1.352 | -3.198 | -5.141 |
| H20 | 0.140 | -2.169 | -6.445 |
| H21 | 3.218 | 4.634 | 5.322 |

Bonds of each atom but hydrogen, with their lengths:
S2: C7 3.408, C16 3.407
C3: H12 2.058, C13 2.850, H14 2.058, H17 2.056
C6: O8 2.543, O15 2.279, C19 2.832
C7: S2 3.408, H10 2.058, C13 2.877, H18 2.061
O8: C6 2.543, C13 2.734
C13: C3 2.850, C7 2.877, O8 2.734, H11 2.057
O15: C6 2.279
C16: H1 2.054, S2 3.407, H5 2.055, H21 2.054
C19: H4 2.056, C6 2.832, H9 2.048, H20 2.056

Double bond: C6=O15

SMILES: CSC[C@@H](C)OC(C)=O

Atoms in the order of the SMILES: C16, S2, C7, C13, C3, O8, C6, C19, O15